## Isomers of C6H12F3NO2 (calculated, isolated molecules, 298.15 K, from a machine-learned potential, ±0.02 eV)

isomer: relative enthalpy (eV)
- NC[C@H](CCCO)OC(F)(F)F: 0.000
- COC(CCN)(OC)C(F)(F)F: 0.760